Computed geometry (gas phase, Å, at the energy minimum):

13
C2H5ClO4S
O 2.03 1.48 -0.05
H 0.31 -0.41 -1.21
H -0.99 2.43 -0.51
S 0.72 1.66 0.44
O -0.12 2.13 -0.81
H 1.35 -1.18 0.01
O 0.40 2.47 1.55
Cl -2.29 -1.32 -0.50
O 0.07 0.26 0.75
H -0.75 -2.13 1.08
C 0.36 -0.80 -0.19
H -0.43 -2.74 -0.56
C -0.68 -1.86 0.02
SMILES: O=S(=O)(O)OCCCl

14
C2H6O5S
O -1.08 0.23 -1.75
H -0.81 -1.59 -0.03
O 0.68 -1.13 -2.83
H -0.03 1.11 2.20
O -1.11 -0.34 1.19
H -1.71 0.27 0.74
C 0.72 0.97 0.22
C 0.12 0.34 1.45
H 0.79 -0.42 1.85
H 1.64 1.49 0.49
O -0.39 -1.92 -0.85
S 0.02 -0.67 -1.68
H 0.03 1.67 -0.25
O 1.13 -0.00 -0.76
SMILES: O=S(=O)(O)OCCO

11
CH4O5S
O 0.11 -0.06 -0.93
O -1.97 1.09 -1.06
H 0.91 -1.01 0.73
H 1.84 -1.09 -0.81
O -1.76 -0.79 0.47
H 1.57 1.14 0.85
H -2.35 -1.17 -0.19
C 1.28 -0.45 -0.14
O 2.05 0.62 0.20
O -0.60 1.21 1.01
S -1.09 0.51 -0.12
SMILES: O=S(=O)(O)OCO

20
C7H8O4S
O 2.59 1.29 0.56
H 0.18 1.72 0.15
O 2.74 2.46 -1.63
S 2.08 1.61 -0.73
H 0.84 -0.45 1.87
C -2.44 -0.37 1.00
C 0.09 -0.76 -0.11
H -3.42 -0.21 1.42
C -1.05 -0.83 -0.92
H 1.48 -1.71 -1.45
C -2.31 -0.63 -0.37
C -0.05 -0.51 1.25
H 2.21 -1.06 0.04
H -0.94 -1.01 -1.98
O 0.63 2.20 -0.56
H -1.41 -0.11 2.86
H -3.18 -0.67 -1.00
O 1.82 0.26 -1.51
C -1.31 -0.31 1.81
C 1.45 -0.91 -0.72
SMILES: O=S(=O)(O)OCc1ccccc1